Calculated bond strengths (isolated molecules, 298.15 K, some bonds left out, ±0.02 eV):

**CS(=O)(=O)COc1cccc(Br)c1**

| bond | radicals formed | bond dissociation enthalpy (eV) |
| --- | --- | --- |
| C-H | CS(=O)(=O)COc1cc[c]c(Br)c1 + [H] | 4.989 |
| C-H | CS(=O)(=O)COc1[c]c(Br)ccc1 + [H] | 4.961 |
| C-H | CS(=O)(=O)COc1[c]ccc(Br)c1 + [H] | 4.928 |
| C-H | CS(=O)(=O)COc1c[c]cc(Br)c1 + [H] | 4.899 |
| C-H | [CH2]S(=O)(=O)COc1cccc(Br)c1 + [H] | 4.550 |
| C-O | CS(=O)(=O)C[O] + Brc1c[c]ccc1 | 4.414 |
| C-H | CS(=O)(=O)[CH]Oc1cccc(Br)c1 + [H] | 4.207 |
| C-Br | CS(=O)(=O)COc1c[c]ccc1 + [Br] | 3.551 |
| C-S | [CH3] + O=[S](=O)COc1cccc(Br)c1 | 3.133 |
| C-O | [CH2]S(C)(=O)=O + [O]c1cccc(Br)c1 | 2.880 |
| C-S | C[S](=O)=O + [CH2]Oc1cccc(Br)c1 | 2.856 |

**CS(=O)C(O)C=C[N+](=O)[O-]**

| bond | radicals formed | bond dissociation enthalpy (eV) |
| --- | --- | --- |
| C-H | CS(=O)C(O)C=[C][N+](=O)[O-] + [H] | 5.064 |
| C-H | CS(=O)C(O)[C]=C[N+](=O)[O-] + [H] | 4.845 |
| C-H | [CH2]S(=O)C(O)C=C[N+](=O)[O-] + [H] | 4.440 |
| C-C | CS(=O)[CH]O + [CH]=C[N+](=O)[O-] | 4.290 |
| C-O | CS(=O)[CH]C=C[N+](=O)[O-] + [OH] | 3.593 |
| C-H | CS(=O)[C](O)C=C[N+](=O)[O-] + [H] | 3.356 |
| C-N | [CH]=CC(O)S(C)=O + O=[N+][O-] | 3.100 |
| C-S | [CH3] + O=[S]C(O)C=C[N+](=O)[O-] | 2.505 |
| C-S | C[S]=O + O=[N+]([O-])C=C[CH]O | 1.301 |